Isomers of C2H2N2O3, calculated (gas phase, 298.15 K, ±0.3 kcal/mol)

isomer: ΔH relative to the lowest isomer listed (kcal/mol)
- O=C=NC[N+](=O)[O-]: 0.0
- N#CCO[N+](=O)[O-]: 39.5